# Reaction thermochemistry, computed (isolated molecules, 298.15 K, from a machine-learned potential, ±3 kJ/mol)

reaction                                                       ΔH (kJ/mol)  ΔG (kJ/mol)
COC1CC(N)CO1 + ClCl ⇌ COC1OCC(N)C1Cl + Cl                      -124         -122
COC1CC(N)CO1 + ClCl ⇌ COC1CC(N)C(Cl)O1 + Cl                    -138         -133
COC1CC(OC(C)=O)CO1 + ClCl ⇌ COC1OCC(OC(C)=O)C1Cl + Cl          -112         -111
COC1CC(OC(C)=O)CO1 + C ⇌ CC + COC1CC(OC=O)CO1                  42           41
COC1CC(S(C)(=O)=O)CO1 + ClCl ⇌ COC1CC(Cl)(S(C)(=O)=O)CO1 + Cl  -106         -103
COC1CC(S(C)(=O)=O)CO1 + ClCl ⇌ COC1CC(S(C)(=O)=O)C(Cl)O1 + Cl  -134         -132
COC1CC(c2ccccc2)CO1 + ClCl ⇌ COC1(Cl)CC(c2ccccc2)CO1 + Cl      -142         -139
COC1CC(c2ccccc2)CO1 + ClCl ⇌ COC1CC(c2ccccc2Cl)CO1 + Cl        -119         -118